Calculated deprotonation enthalpies of NC(=O)C1COC(OO)C1 (isolated molecules, 298.15 K, ±0.5 kcal/mol)

ion formed: atom, deprotonation enthalpy (kcal/mol)
- [NH-]C(=O)C1COC(OO)C1: N, 345.1
- NC(=O)C1COC(O[O-])C1: O, 345.4
- NC(=O)[C-]1COC(OO)C1: C, 362.3